**Geometry and vibrations, computed (isolated molecules, Å, at the energy minimum)**

CP(C)[C@@H]1C[C@@H](NO)C[C@@H]2C[C@H](Cc3ccno3)C[C@@H]2C1, C16H27N2O2P:

Vibrational wavenumbers, cm⁻¹: 17, 27, 41, 49, 54, 75, 87, 104, 132, 142, 184, 192, 204, 222, 231, 243, 251, 268, 297, 319, 330, 333, 340, 359, 378, 416, 428, 483, 517, 550, 565, 623, 640, 651, 677, 684, 714, 729, 760, 763, 801, 820, 828, 859, 867, 875, 886, 908, 908, 913, 921, 928, 940, 948, 964, 976, 1002, 1007, 1014, 1031, 1034, 1049, 1070, 1072, 1078, 1103, 1109, 1132, 1141, 1155, 1179, 1192, 1214, 1217, 1229, 1237, 1260, 1264, 1274, 1285, 1293, 1308, 1314, 1318, 1329, 1335, 1345, 1352, 1357, 1363, 1369, 1371, 1376, 1386, 1391, 1402, 1405, 1426, 1466, 1469, 1475, 1478, 1478, 1483, 1486, 1498, 1504, 1514, 1518, 1519, 1639, 2994, 2996, 3003, 3005, 3006, 3016, 3018, 3020, 3021, 3028, 3042, 3043, 3046, 3057, 3080, 3084, 3093, 3095, 3098, 3107, 3107, 3125, 3126, 3250, 3281, 3474, 3839
Zero-point energy: 11.393 eV
Entropy at 298.15 K (vibrations below 60 cm^-1 counted as 60): 639.0 J/(mol K)
Rotational constants (GHz): 0.546, 0.121, 0.106

48
CP(C)[C@@H]1C[C@@H](NO)C[C@@H]2C[C@H](Cc3ccno3)C[C@@H]2C1 C16H27N2O2P
C 1.64 4.47 0.28
P 2.53 2.86 0.34
C 3.69 3.23 1.71
C 1.25 1.86 1.24
C 1.83 0.55 1.77
C 2.39 -0.40 0.71
N 2.74 -1.67 1.36
O 3.89 -1.43 2.19
C 1.38 -0.71 -0.40
C -0.06 -0.90 0.08
C -0.96 -1.46 -1.02
C -2.36 -1.01 -0.63
C -3.41 -1.15 -1.73
C -3.60 -2.55 -2.18
C -4.43 -3.56 -1.80
C -4.04 -4.65 -2.62
N -3.06 -4.33 -3.43
O -2.78 -2.99 -3.15
C -2.11 0.43 -0.21
C -0.78 0.41 0.56
C 0.01 1.70 0.35
H 2.32 5.24 -0.07
H 1.26 4.76 1.27
H 0.81 4.42 -0.42
H 4.39 4.00 1.39
H 3.17 3.57 2.61
H 4.27 2.34 1.96
H 0.96 2.45 2.12
H 2.63 0.77 2.48
H 1.06 0.01 2.33
H 3.28 0.05 0.26
H 3.11 -2.28 0.63
H 3.60 -1.75 3.05
H 1.43 0.07 -1.15
H 1.70 -1.63 -0.91
H -0.05 -1.60 0.91
H -0.86 -2.54 -1.13
H -0.70 -1.01 -1.99
H -2.69 -1.59 0.24
H -3.11 -0.54 -2.59
H -4.37 -0.77 -1.38
H -5.21 -3.52 -1.05
H -4.44 -5.65 -2.66
H -2.93 0.86 0.37
H -2.00 1.04 -1.11
H -1.00 0.31 1.63
H -0.66 2.54 0.52
H 0.29 1.76 -0.71

CP(C)[C@@H]1C[C@@H](NO)C[C@@H]2C[C@H](Cc3ccno3)C[C@H]2C1, C16H27N2O2P:

Vibrational wavenumbers, cm⁻¹: 21, 28, 39, 58, 66, 90, 92, 107, 138, 150, 168, 185, 195, 214, 224, 234, 258, 266, 308, 319, 325, 328, 350, 356, 384, 400, 416, 470, 490, 539, 556, 601, 639, 662, 685, 694, 725, 740, 766, 793, 797, 818, 830, 860, 866, 869, 881, 903, 908, 912, 924, 927, 930, 937, 965, 974, 984, 1007, 1010, 1029, 1048, 1053, 1069, 1079, 1088, 1099, 1120, 1131, 1137, 1162, 1174, 1186, 1213, 1225, 1234, 1244, 1265, 1266, 1283, 1294, 1296, 1301, 1313, 1321, 1327, 1331, 1349, 1352, 1354, 1367, 1369, 1377, 1383, 1387, 1398, 1405, 1408, 1414, 1465, 1469, 1476, 1478, 1480, 1483, 1488, 1489, 1496, 1505, 1508, 1520, 1643, 2984, 2995, 3003, 3006, 3013, 3021, 3026, 3029, 3031, 3035, 3036, 3040, 3044, 3052, 3059, 3082, 3086, 3090, 3091, 3108, 3115, 3117, 3121, 3252, 3282, 3482, 3828
Zero-point energy: 11.392 eV
Entropy at 298.15 K (vibrations below 60 cm^-1 counted as 60): 637.4 J/(mol K)
Rotational constants (GHz): 0.576, 0.119, 0.109

48
CP(C)[C@@H]1C[C@@H](NO)C[C@@H]2C[C@H](Cc3ccno3)C[C@H]2C1 C16H27N2O2P
C -0.61 4.84 -0.35
P -0.20 3.65 -1.69
C -1.71 3.82 -2.72
C -0.51 2.02 -0.86
C -1.77 1.94 0.01
C -2.47 0.58 -0.01
N -2.76 0.19 -1.39
O -3.79 1.07 -1.88
C -1.70 -0.57 0.64
C -0.23 -0.70 0.25
C 0.43 -1.97 0.79
C 1.92 -1.65 0.69
C 2.83 -2.60 1.45
C 2.70 -4.01 0.99
C 2.32 -5.17 1.59
C 2.40 -6.13 0.55
N 2.78 -5.60 -0.58
O 2.98 -4.25 -0.31
C 1.98 -0.21 1.21
C 0.63 0.44 0.82
C 0.78 1.62 -0.13
H 0.12 4.76 0.45
H -1.61 4.70 0.05
H -0.54 5.85 -0.75
H -2.63 3.69 -2.15
H -1.68 3.10 -3.53
H -1.73 4.82 -3.16
H -0.65 1.33 -1.70
H -1.54 2.21 1.05
H -2.51 2.67 -0.33
H -3.42 0.70 0.54
H -3.23 -0.71 -1.36
H -3.39 1.45 -2.67
H -1.76 -0.45 1.72
H -2.23 -1.51 0.41
H -0.14 -0.71 -0.84
H 0.15 -2.12 1.84
H 0.14 -2.87 0.24
H 2.20 -1.66 -0.36
H 2.58 -2.58 2.52
H 3.87 -2.29 1.35
H 2.03 -5.31 2.62
H 2.18 -7.18 0.58
H 2.10 -0.22 2.30
H 2.83 0.34 0.80
H 0.14 0.80 1.74
H 1.18 2.48 0.44
H 1.54 1.39 -0.88